## Reaction energies (calculated, gas phase, 298.15 K, ±2 to 4 kJ/mol)

reaction,heat of reaction (kJ/mol)
CC1C=CC(Cl)C=C1 + Cl ⇌ CC1C=CCC=C1 + ClCl,127
CC1(Cl)C=CCC=C1 + Cl ⇌ CC1C=CCC=C1 + ClCl,138
CCC1C=CC(C#N)CC1Cl ⇌ CCC1C=CC(C#N)C=C1 + Cl,63
CCC1C=CC(C#N)C(Br)C1Br ⇌ CCC1C=CC(C#N)C=C1 + BrBr,110
CC + CC1C=CC(C(=O)O)C=C1 ⇌ CCC1C=CC(C(=O)O)C=C1 + C,-12
CCC1C=CC(C)C=C1 + O=CO ⇌ CCC1C=CC(C(=O)O)C=C1 + C,-33
CC(Cl)C1C=CC(Cc2ccccc2)C=C1 + Cl ⇌ CCC1C=CC(Cc2ccccc2)C=C1 + ClCl,136
CCC1C=CC(C)C=C1 + Cc1ccccc1 ⇌ CCC1C=CC(Cc2ccccc2)C=C1 + C,-17
CCC1C=CC(c2ccc([N+](=O)[O-])c(Cl)c2)C=C1 + Cl ⇌ CCC1C=CC(c2ccc([N+](=O)[O-])cc2)C=C1 + ClCl,93
CC + CC1C=CC(c2ccc([N+](=O)[O-])cc2)C=C1 ⇌ CCC1C=CC(c2ccc([N+](=O)[O-])cc2)C=C1 + C,-12
CC + CC1C=CCC=C1 ⇌ CCC1C=CCC=C1 + C,-11
CCC1(Cl)C=CCC=C1 + Cl ⇌ CCC1C=CCC=C1 + ClCl,140
CN(C)C1C=CC(C2CC2)C(O)C1 ⇌ CN(C)C1C=CC(C2CC2)C=C1 + O,44
CN(C)C1C=CC(C2CC2)C(Br)C1Br ⇌ CN(C)C1C=CC(C2CC2)C=C1 + BrBr,109
CN(C)C1C=CC(Cl)(C2CO2)C=C1 + Cl ⇌ CN(C)C1C=CC(C2CO2)C=C1 + ClCl,129
CN(C)C1C=CC(C2CO2)C(Br)C1 ⇌ CN(C)C1C=CC(C2CO2)C=C1 + Br,65
CC1C=CC(Oc2ccccc2)C=C1 + COC=O ⇌ COC(=O)C1C=CC(Oc2ccccc2)C=C1 + C,-30
COC(=O)C1C=CC(Oc2ccccc2)C(Br)C1Br ⇌ COC(=O)C1C=CC(Oc2ccccc2)C=C1 + BrBr,120
COC1C=CC(C#N)C(Br)C1 ⇌ COC1C=CC(C#N)C=C1 + Br,67
COC1C=CC(C#N)CC1Cl ⇌ COC1C=CC(C#N)C=C1 + Cl,64
COC1C=CC(c2ccc([N+](=O)[O-])cc2[N+](=O)[O-])C=C1 + O ⇌ COC1C=CC(c2ccc([N+](=O)[O-])cc2)C=C1 + O[N+](=O)[O-],104
COC1C=CC(c2ccc([N+](=O)[O-])c([N+](=O)[O-])c2)C=C1 + O ⇌ COC1C=CC(c2ccc([N+](=O)[O-])cc2)C=C1 + O[N+](=O)[O-],82
COC1C=CCC(Br)C1Br ⇌ COC1C=CCC=C1 + BrBr,114
COC1C=CCCC1 ⇌ COC1C=CCC=C1 + [H][H],113